## Computed enthalpies of homolysis (gas phase, 298.15 K, some bonds left out, ±0.5 kcal/mol)

### NC(=O)CNS(=O)(=O)CCc1ccccc1

bond	radicals formed	enthalpy of homolysis (kcal/mol)
N-S	[NH]CC(N)=O + O=[S](=O)CCc1ccccc1	74.5
C-S	NC(=O)CN[S](=O)=O + [CH2]Cc1ccccc1	77.6
C-C	[CH2]S(=O)(=O)NCC(N)=O + benzyl radical ([CH2]c1ccccc1)	82.4
C-C	N[C]=O + [CH2]NS(=O)(=O)CCc1ccccc1	83.0
C-N	[CH2]C(N)=O + [NH]S(=O)(=O)CCc1ccccc1	87.7
C-H	NC(=O)[CH]NS(=O)(=O)CCc1ccccc1 + hydrogen atom ([H])	87.7
C-H	NC(=O)CNS(=O)(=O)C[CH]c1ccccc1 + hydrogen atom ([H])	92.1
C-H	NC(=O)CNS(=O)(=O)[CH]Cc1ccccc1 + hydrogen atom ([H])	100.0
C-N	amino radical ([NH2]) + O=[C]CNS(=O)(=O)CCc1ccccc1	100.7
N-H	NC(=O)C[N]S(=O)(=O)CCc1ccccc1 + hydrogen atom ([H])	101.0
C-C	[CH2]CS(=O)(=O)NCC(N)=O + phenyl radical ([c]1ccccc1)	104.0
C-H	NC(=O)CNS(=O)(=O)CCc1c[c]ccc1 + hydrogen atom ([H])	113.0
C-H	NC(=O)CNS(=O)(=O)CCc1cc[c]cc1 + hydrogen atom ([H])	113.3
C-H	NC(=O)CNS(=O)(=O)CCc1[c]cccc1 + hydrogen atom ([H])	113.5
N-H	[NH]C(=O)CNS(=O)(=O)CCc1ccccc1 + hydrogen atom ([H])	114.5

### NC(=O)CNS(=O)(=O)CF

bond	radicals formed	enthalpy of homolysis (kcal/mol)
C-S	NC(=O)CN[S](=O)=O + [CH2]F	71.3
N-S	[NH]CC(N)=O + O=[S](=O)CF	75.4
C-C	N[C]=O + [CH2]NS(=O)(=O)CF	83.9
C-H	NC(=O)[CH]NS(=O)(=O)CF + hydrogen atom ([H])	87.8
C-N	[CH2]C(N)=O + [NH]S(=O)(=O)CF	89.8
C-H	NC(=O)CNS(=O)(=O)[CH]F + hydrogen atom ([H])	100.9
C-N	amino radical ([NH2]) + O=[C]CNS(=O)(=O)CF	101.8
N-H	NC(=O)C[N]S(=O)(=O)CF + hydrogen atom ([H])	103.8
C-F	[CH2]S(=O)(=O)NCC(N)=O + fluorine atom ([F])	109.6
N-H	[NH]C(=O)CNS(=O)(=O)CF + hydrogen atom ([H])	113.5

### NC(=O)CNS(=O)(=O)CO

bond	radicals formed	enthalpy of homolysis (kcal/mol)
C-S	NC(=O)CN[S](=O)=O + [CH2]O	73.2
N-S	[NH]CC(N)=O + O=[S](=O)CO	74.9
C-C	N[C]=O + [CH2]NS(=O)(=O)CO	85.0
C-N	[CH2]C(N)=O + [NH]S(=O)(=O)CO	89.5
C-H	NC(=O)[CH]NS(=O)(=O)CO + hydrogen atom ([H])	90.3
C-H	NC(=O)CNS(=O)(=O)[CH]O + hydrogen atom ([H])	93.7
C-O	[CH2]S(=O)(=O)NCC(N)=O + hydroxyl radical ([OH])	98.1
C-N	amino radical ([NH2]) + O=[C]CNS(=O)(=O)CO	103.3
N-H	NC(=O)C[N]S(=O)(=O)CO + hydrogen atom ([H])	104.9
O-H	NC(=O)CNS(=O)(=O)C[O] + hydrogen atom ([H])	109.8
N-H	[NH]C(=O)CNS(=O)(=O)CO + hydrogen atom ([H])	115.2

### NC(=O)CNS(=O)(=O)CS

bond	radicals formed	enthalpy of homolysis (kcal/mol)
C-S	NC(=O)CN[S](=O)=O + [CH2]S	67.5
N-S	[NH]CC(N)=O + O=[S](=O)CS	74.0
C-S	[CH2]S(=O)(=O)NCC(N)=O + sulfanyl radical ([SH])	76.1
C-C	N[C]=O + [CH2]NS(=O)(=O)CS	82.5
C-N	[CH2]C(N)=O + [NH]S(=O)(=O)CS	87.2
S-H	NC(=O)CNS(=O)(=O)C[S] + hydrogen atom ([H])	88.0
C-H	NC(=O)[CH]NS(=O)(=O)CS + hydrogen atom ([H])	91.2
C-H	NC(=O)CNS(=O)(=O)[CH]S + hydrogen atom ([H])	92.6
C-N	amino radical ([NH2]) + O=[C]CNS(=O)(=O)CS	100.0
N-H	NC(=O)C[N]S(=O)(=O)CS + hydrogen atom ([H])	102.2
N-H	[NH]C(=O)CNS(=O)(=O)CS + hydrogen atom ([H])	114.4

### NC(=O)CNS(=O)(=O)Cc1ccccc1

bond	radicals formed	enthalpy of homolysis (kcal/mol)
C-S	NC(=O)CN[S](=O)=O + benzyl radical ([CH2]c1ccccc1)	64.3
N-S	[NH]CC(N)=O + O=[S](=O)Cc1ccccc1	74.3
C-C	N[C]=O + [CH2]NS(=O)(=O)Cc1ccccc1	84.9
C-H	NC(=O)[CH]NS(=O)(=O)Cc1ccccc1 + hydrogen atom ([H])	85.7
C-N	[CH2]C(N)=O + [NH]S(=O)(=O)Cc1ccccc1	87.4
C-H	NC(=O)CNS(=O)(=O)[CH]c1ccccc1 + hydrogen atom ([H])	92.6
C-N	amino radical ([NH2]) + O=[C]CNS(=O)(=O)Cc1ccccc1	101.4
N-H	NC(=O)C[N]S(=O)(=O)Cc1ccccc1 + hydrogen atom ([H])	102.1
C-C	[CH2]S(=O)(=O)NCC(N)=O + phenyl radical ([c]1ccccc1)	106.8
C-H	NC(=O)CNS(=O)(=O)Cc1c[c]ccc1 + hydrogen atom ([H])	113.1
C-H	NC(=O)CNS(=O)(=O)Cc1[c]cccc1 + hydrogen atom ([H])	113.2
C-H	NC(=O)CNS(=O)(=O)Cc1cc[c]cc1 + hydrogen atom ([H])	113.2
N-H	[NH]C(=O)CNS(=O)(=O)Cc1ccccc1 + hydrogen atom ([H])	113.4

### NC(=O)CS(=O)(=O)NCBr

bond	radicals formed	enthalpy of homolysis (kcal/mol)
C-Br	[CH2]NS(=O)(=O)CC(N)=O + bromine atom ([Br])	65.6
C-S	[CH2]C(N)=O + O=[S](=O)NCBr	70.5
N-S	NC(=O)C[S](=O)=O + [NH]CBr	75.2
C-C	N[C]=O + [CH2]S(=O)(=O)NCBr	87.7
C-N	[NH]S(=O)(=O)CC(N)=O + [CH2]Br	90.3
C-H	NC(=O)CS(=O)(=O)N[CH]Br + hydrogen atom ([H])	97.3
C-H	NC(=O)[CH]S(=O)(=O)NCBr + hydrogen atom ([H])	97.7
C-N	amino radical ([NH2]) + O=[C]CS(=O)(=O)NCBr	100.0
N-H	NC(=O)CS(=O)(=O)[N]CBr + hydrogen atom ([H])	105.3
N-H	[NH]C(=O)CS(=O)(=O)NCBr + hydrogen atom ([H])	116.0

### NC(=O)CS(=O)(=O)NCC(=O)O

bond	radicals formed	enthalpy of homolysis (kcal/mol)
C-S	[CH2]C(N)=O + O=C(O)CN[S](=O)=O	71.0
N-S	NC(=O)C[S](=O)=O + [NH]CC(=O)O	75.7
C-N	[NH]S(=O)(=O)CC(N)=O + [CH2]C(=O)O	86.3
C-H	NC(=O)CS(=O)(=O)N[CH]C(=O)O + hydrogen atom ([H])	87.2
C-C	[CH2]NS(=O)(=O)CC(N)=O + O=[C]O	87.3
C-C	N[C]=O + [CH2]S(=O)(=O)NCC(=O)O	89.0
C-H	NC(=O)[CH]S(=O)(=O)NCC(=O)O + hydrogen atom ([H])	98.7
C-N	amino radical ([NH2]) + O=[C]CS(=O)(=O)NCC(=O)O	100.9
N-H	NC(=O)CS(=O)(=O)[N]CC(=O)O + hydrogen atom ([H])	105.3
C-O	NC(=O)CS(=O)(=O)NC[C]=O + hydroxyl radical ([OH])	109.8
N-H	[NH]C(=O)CS(=O)(=O)NCC(=O)O + hydrogen atom ([H])	114.0

### NC(=O)CS(=O)(=O)NCC1CC1

bond	radicals formed	enthalpy of homolysis (kcal/mol)
C-S	[CH2]C(N)=O + O=[S](=O)NCC1CC1	72.0
N-S	NC(=O)C[S](=O)=O + [NH]CC1CC1	78.1
C-N	[NH]S(=O)(=O)CC(N)=O + [CH2]C1CC1	90.6
C-C	N[C]=O + [CH2]S(=O)(=O)NCC1CC1	90.7
C-H	NC(=O)CS(=O)(=O)N[CH]C1CC1 + hydrogen atom ([H])	94.4
C-C	[CH2]NS(=O)(=O)CC(N)=O + [CH]1CC1	96.4
C-H	NC(=O)[CH]S(=O)(=O)NCC1CC1 + hydrogen atom ([H])	98.8
C-N	amino radical ([NH2]) + O=[C]CS(=O)(=O)NCC1CC1	103.0
N-H	NC(=O)CS(=O)(=O)[N]CC1CC1 + hydrogen atom ([H])	103.5
C-H	NC(=O)CS(=O)(=O)NC[C]1CC1 + hydrogen atom ([H])	106.9
C-H	NC(=O)CS(=O)(=O)NCC1[CH]C1 + hydrogen atom ([H])	109.5
N-H	[NH]C(=O)CS(=O)(=O)NCC1CC1 + hydrogen atom ([H])	115.1